Calculated heats of reaction (gas phase, 298.15 K, ±3 kJ/mol):

| reaction | type | heat of reaction (kJ/mol) | Gibbs energy of reaction (kJ/mol) | log10 K |
| --- | --- | --- | --- | --- |
| CCS(=O)(=O)NCCN + ClCl (chlorine) = CCS(=O)(=O)NC(Cl)CN + Cl (hydrogen chloride) | chlorination of a saturated carbon | -143.3 | -138.9 | 24.3 |
| CCS(=O)(=O)NCCN + ClCl (chlorine) = NCCNS(=O)(=O)CCCl + Cl (hydrogen chloride) | chlorination of a saturated carbon | -113.2 | -109.3 | 19.2 |
| CCS(=O)(=O)NCCN + C (methane) = CCN (ethylamine) + CCS(=O)(=O)NC | exchange of groups with methane | 28.4 | 16.9 | -3.0 |
| CCS(=O)(=O)NCCN + C (methane) = CC (ethane) + CS(=O)(=O)NCCN | exchange of groups with methane | 15.4 | 11.5 | -2.0 |
| CCS(=O)(=O)NCCl + C (methane) = CC (ethane) + CS(=O)(=O)NCCl | exchange of groups with methane | 17.0 | 12.7 | -2.2 |
| CCS(=O)(=O)NCCl + O (water) = CCS(=O)(=O)NCO + Cl (hydrogen chloride) | exchange of chlorine for hydroxyl | 3.7 | 6.7 | -1.2 |
| CCS(=O)(=O)NCCl + ClCl (chlorine) = CCS(=O)(=O)NC(Cl)Cl + Cl (hydrogen chloride) | chlorination of a saturated carbon | -102.4 | -99.9 | 17.5 |
| CCS(=O)(=O)NCCl + ClCl (chlorine) = CC(Cl)S(=O)(=O)NCCl + Cl (hydrogen chloride) | chlorination of a saturated carbon | -98.4 | -96.0 | 16.8 |
| CCS(=O)(=O)NCF + ClCl (chlorine) = O=S(=O)(CCCl)NCF + Cl (hydrogen chloride) | chlorination of a saturated carbon | -107.0 | -105.4 | 18.5 |
| CCS(=O)(=O)NCF + ClCl (chlorine) = CC(Cl)S(=O)(=O)NCF + Cl (hydrogen chloride) | chlorination of a saturated carbon | -109.9 | -106.3 | 18.6 |
| CCS(=O)(=O)NCF + C (methane) = CC (ethane) + CS(=O)(=O)NCF | exchange of groups with methane | 16.2 | 12.7 | -2.2 |
| CCS(=O)(=O)NCN(C)C + ClCl (chlorine) = CCS(=O)(=O)NCN(C)CCl + Cl (hydrogen chloride) | chlorination of a saturated carbon | -135.2 | -132.0 | 23.1 |
| CCS(=O)(=O)NCN(C)C + ClCl (chlorine) = CN(C)CNS(=O)(=O)CCCl + Cl (hydrogen chloride) | chlorination of a saturated carbon | -107.2 | -104.3 | 18.3 |
| CCS(=O)(=O)NCN(C)C + C (methane) = CC (ethane) + CN(C)CNS(C)(=O)=O | exchange of groups with methane | 17.7 | 13.0 | -2.3 |
| CCS(=O)(=O)NCNC(C)=O + ClCl (chlorine) = CC(=O)NCNS(=O)(=O)CCCl + Cl (hydrogen chloride) | chlorination of a saturated carbon | -109.6 | -107.5 | 18.8 |
| CCS(=O)(=O)NCNC(C)=O + ClCl (chlorine) = CC(=O)NCNS(=O)(=O)C(C)Cl + Cl (hydrogen chloride) | chlorination of a saturated carbon | -110.3 | -106.7 | 18.7 |
| CCS(=O)(=O)NCNC(C)=O + C (methane) = CC (ethane) + CCS(=O)(=O)NCNC=O | exchange of groups with methane | 41.5 | 39.5 | -6.9 |
| CCS(=O)(=O)NCNC(C)=O + O (water) = CC(=O)O (acetic acid) + CCS(=O)(=O)NCN | hydrolysis of the C(=O)-N bond | 26.6 | 19.6 | -3.4 |
| CCS(=O)(=O)NCO + ClCl (chlorine) = CC(Cl)S(=O)(=O)NCO + Cl (hydrogen chloride) | chlorination of a saturated carbon | -108.2 | -105.1 | 18.4 |
| CCS(=O)(=O)NCO + C (methane) = CC (ethane) + CS(=O)(=O)NCO | exchange of groups with methane | 16.2 | 12.6 | -2.2 |
| CCS(=O)(=O)NCO = CCS(=O)(=O)NC=O + [H][H] (hydrogen) | loss of hydrogen from the alcohol | 47.2 | 9.3 | -1.6 |
| CCS(=O)(=O)NCO + ClCl (chlorine) = O=S(=O)(CCCl)NCO + Cl (hydrogen chloride) | chlorination of a saturated carbon | -103.6 | -101.9 | 17.9 |